Computed tautomers (gas phase, 298.15 K, ±2 kJ/mol):

tautomer A: tautomer B; ΔH (A to B) (kJ/mol); ΔG (A to B) (kJ/mol)
CCC1CCN(C2CC2)C(=O)C1: CCC1C=C(O)N(C2CC2)CC1; 95; 96